Geometry (computed, isolated molecules, Å, at the energy minimum)

SCBCl, CH4BClS

Rotational constants (GHz): 11.132, 2.241, 2.032

8
SCBCl CH4BClS
S 0.31 1.49 0.59
C -0.58 -0.13 0.56
B 0.54 -0.75 -0.31
Cl 0.37 -0.76 -2.07
H 0.03 1.84 -0.66
H -1.58 -0.00 0.15
H -0.61 -0.46 1.59
H 1.51 -1.23 0.15

SCBc1ccco1, C5H7BOS

Rotational constants (GHz): 4.430, 0.969, 0.919

15
SCBc1ccco1 C5H7BOS
S 0.77 -1.38 2.39
C -0.51 -0.06 2.31
B -0.93 -0.63 0.93
C -0.32 -0.08 -0.37
C -0.53 -0.37 -1.69
C 0.31 0.49 -2.46
C 0.98 1.24 -1.56
O 0.63 0.93 -0.29
H 1.65 -0.76 1.58
H -1.18 -0.24 3.15
H -0.05 0.91 2.38
H -1.74 -1.50 0.86
H -1.21 -1.12 -2.05
H 0.40 0.54 -3.53
H 1.72 2.02 -1.66